Deprotonation enthalpies (computed, isolated molecules, 298.15 K, ±3 kJ/mol)

O=C(NC1CNCN1)c1nnsc1C(O)c1cncs1

ion formed	atom	deprotonation enthalpy (kJ/mol)
O=C([N-]C1CNCN1)c1nnsc1C(O)c1cncs1	N	1411
O=C(NC1CNCN1)c1nnsc1C([O-])c1cncs1	O	1440
O=C(NC1CNC[N-]1)c1nnsc1C(O)c1cncs1	N	1528
O=C(NC1C[N-]CN1)c1nnsc1C(O)c1cncs1	N	1550

O=C(NC1CNc2ccccc21)c1ccccc1

ion formed	atom	deprotonation enthalpy (kJ/mol)
O=C([N-]C1CNc2ccccc21)c1ccccc1	N	1458
O=C(NC1C[N-]c2ccccc21)c1ccccc1	N	1497

O=C(NC1CSc2ncnc(B(O)O)c2C1)C1CCCCNC1

ion formed	atom	deprotonation enthalpy (kJ/mol)
O=C(NC1CSc2ncnc(B([O-])O)c2C1)C1CCCCNC1	O	1393
O=C([N-]C1CSc2ncnc(B(O)O)c2C1)C1CCCCNC1	N	1416
O=C(NC1CSc2ncnc(B(O)O)c2C1)[C-]1CCCCNC1	C	1476